## Effects of one substituent (computed, isolated molecules, 298.15 K, machine-learned potential, ±0.6 kcal/mol)

### Bond dissociation enthalpy

substituent: molecule, product, bond dissociation enthalpy (kcal/mol)
methoxy: COCNS(=O)(=O)c1cccc(CN)c1, COCNS(=O)(=O)c1[c]ccc(CN)c1 + [H], 114.3
tert-butyl: CC(C)(C)CNS(=O)(=O)c1cccc(CN)c1, CC(C)(C)CNS(=O)(=O)c1[c]ccc(CN)c1 + [H], 114.3
methyl: CCNS(=O)(=O)c1cccc(CN)c1, CCNS(=O)(=O)c1[c]ccc(CN)c1 + [H], 114.3
bromo: NCc1cccc(S(=O)(=O)NCBr)c1, NCc1cc[c]c(S(=O)(=O)NCBr)c1 + [H], 114.7
acetyl: CC(=O)CNS(=O)(=O)c1cccc(CN)c1, CC(=O)CNS(=O)(=O)c1[c]ccc(CN)c1 + [H], 114.8
methylsulfonyl: CS(=O)(=O)CNS(=O)(=O)c1cccc(CN)c1, CS(=O)(=O)CNS(=O)(=O)c1[c]ccc(CN)c1 + [H], 114.8
chloro: NCc1cccc(S(=O)(=O)NCCl)c1, NCc1cc[c]c(S(=O)(=O)NCCl)c1 + [H], 115.0
nitro: NCc1cccc(S(=O)(=O)NC[N+](=O)[O-])c1, NCc1cc[c]c(S(=O)(=O)NC[N+](=O)[O-])c1 + [H], 115.0

acetyl: CC(=O)CCc1cccc(CN)c1, CC(=O)CCc1[c]ccc(CN)c1 + [H], 112.4
isopropyl: CC(C)CCc1cccc(CN)c1, CC(C)CCc1[c]ccc(CN)c1 + [H], 112.6
hydroxymethyl: NCc1cccc(CCCO)c1, NCc1cc[c]c(CCCO)c1 + [H], 112.6
acetamido: CC(=O)NCCc1cccc(CN)c1, CC(=O)NCCc1[c]ccc(CN)c1 + [H], 112.7
methyl: CCCc1cccc(CN)c1, CCCc1[c]ccc(CN)c1 + [H], 112.7
mercapto: NCc1cccc(CCS)c1, NCc1cc[c]c(CCS)c1 + [H], 112.7
dimethylamino: CN(C)CCc1cccc(CN)c1, CN(C)CCc1[c]ccc(CN)c1 + [H], 112.8
bromo: NCc1cccc(CCBr)c1, NCc1cc[c]c(CCBr)c1 + [H], 112.9

### Deprotonation enthalpy

substituent: molecule, product, deprotonation enthalpy (kcal/mol)
nitro: C#Cc1cccc(CC[N+](=O)[O-])c1, C#Cc1cccc(C[CH-][N+](=O)[O-])c1, 349.2
formyl: C#Cc1cccc(CCC=O)c1, C#Cc1cccc(C[CH-]C=O)c1, 355.5
acetyl: C#Cc1cccc(CCC(C)=O)c1, C#Cc1cccc(C[CH-]C(C)=O)c1, 358.3
carboxy: C#Cc1cccc(CCC(=O)O)c1, C#Cc1cccc(C[CH-]C(=O)O)c1, 361.1
methylsulfonyl: C#Cc1cccc(CCS(C)(=O)=O)c1, C#Cc1cccc(C[CH-]S(C)(=O)=O)c1, 362.6
methoxycarbonyl: C#Cc1cccc(CCC(=O)OC)c1, C#Cc1cccc(C[CH-]C(=O)OC)c1, 364.2
carbamoyl: C#Cc1cccc(CCC(N)=O)c1, C#Cc1cccc(C[CH-]C(N)=O)c1, 367.0
cyano: C#Cc1cccc(CCC#N)c1, C#Cc1cccc(C[CH-]C#N)c1, 367.4